Calculated enthalpies of isomers (gas phase, 298.15 K)

C5H8O2S (±0.016 eV):

| isomer | ΔH relative to the lowest isomer listed (eV) |
| --- | --- |
| CSCC(=O)C(C)=O | 0.000 |
| COC(=O)/C=C/CS | 0.066 |
| O=C(/C=C/CO)CS | 0.569 |
| C[S@](=O)[C@@H]1CCC1=O | 1.185 |
| C=C(S)CO/C=C\O | 1.397 |

C16H18N4O (±0.013 eV):

| isomer | ΔH relative to the lowest isomer listed (eV) |
| --- | --- |
| C#C[C@H]1Cc2ccccc2C[C@H]1[C@H](C)n1nnnc1CO | 0.000 |
| C#C[C@H]1Cc2ccccc2C[C@@H]1[C@H](C)n1nnnc1CO | 0.017 |
| C#C[C@H]1Cc2ccccc2C[C@H]1[C@@H](C)n1nnnc1CO | 0.036 |
| C#C[C@H]1Cc2ccccc2C[C@@H]1[C@@H](C)n1nnnc1CO | 0.051 |

C14H10N4O5 (±0.04 eV):

| isomer | ΔH relative to the lowest isomer listed (eV) |
| --- | --- |
| COC(=O)c1ccc(C(=O)CO)c(C#Cn2ncnc2C=O)n1 | 0.000 |
| O=[N+]([O-])c1cnc(OCc2cccc3cccc([N+](=O)[O-])c23)[nH]1 | 2.404 |

C11H20N2O (±0.01 eV):

| isomer | ΔH relative to the lowest isomer listed (eV) |
| --- | --- |
| C1CN[C@H]2CO[C@H]3NCCC[C@@H]3[C@H]2C1 | 0.000 |
| C1CN[C@H]2OC[C@@H]3NCCC[C@H]3[C@@H]2C1 | 0.161 |
| C1CN[C@H]2CO[C@H]3NCCC[C@H]3[C@@H]2C1 | 0.264 |
| C1CN[C@H]2CO[C@H]3NCCC[C@@H]3[C@@H]2C1 | 0.338 |

C11H17N5O3S (±0.013 eV):

| isomer | ΔH relative to the lowest isomer listed (eV) |
| --- | --- |
| C(=N/OCCO[C@H]1CC[C@H]2SCO[C@H]2C1)/n1cnnn1 | 0.000 |
| C(=N/OCCO[C@H]1CC[C@@H]2SCO[C@H]2C1)/n1cnnn1 | 0.120 |
| C(=N\OCCO[C@H]1CC[C@H]2SCO[C@@H]2C1)/n1cnnn1 | 0.169 |
| C(=N\OCCO[C@H]1CC[C@H]2SCO[C@H]2C1)/n1cnnn1 | 0.244 |

C9H11FN2O2 (±0.03 eV):

| isomer | ΔH relative to the lowest isomer listed (eV) |
| --- | --- |
| NC(=O)C[C@](N)(O)c1ccc(F)cc1 | 0.000 |
| N[C@H](O)C(=O)NCc1ccc(F)cc1 | 0.383 |
| N[C@H](CCF)c1ccc([N+](=O)[O-])cc1 | 3.567 |